Conformers, computed (gas phase, atoms numbered as in the SMILES, hydrogens last, from a machine-learned potential, ±0.4 kJ/mol)

**CC(=O)N/C(=C\F)[C@@H]1CCC[C@@]1(S)OCN(O)C(F)F**

| conformer | shape | ΔE (kJ/mol) |
| --- | --- | --- |
| 1 | C1-C2-N4-C5 174°; C2-N4-C5-C6 -160°; N4-C5-C8-C9 -163°; C11-C12-S13-H33 34°; C11-C12-O14-C15 -50°; hydrogen bond O17-H···O3 2.05 Å | 0.00 |
| 2 | C1-C2-N4-C5 -173°; C2-N4-C5-C6 -53°; N4-C5-C8-C9 61°; C11-C12-S13-H33 -180°; C11-C12-O14-C15 153°; hydrogen bond O17-H···O3 1.77 Å | 4.74 |
| 3 | C1-C2-N4-C5 179°; C2-N4-C5-C6 -178°; N4-C5-C8-C9 -154°; C11-C12-S13-H33 -176°; C11-C12-O14-C15 -59° | 12.59 |
| 4 | C1-C2-N4-C5 178°; C2-N4-C5-C6 -147°; N4-C5-C8-C9 -143°; C11-C12-S13-H33 48°; C11-C12-O14-C15 -172° | 14.78 |
| 5 | C1-C2-N4-C5 -180°; C2-N4-C5-C6 -179°; N4-C5-C8-C9 -153°; C11-C12-S13-H33 -174°; C11-C12-O14-C15 -72° | 20.51 |

**CC(=O)N/C(=C/N(C)C)[C@@H]1NCCC[C@H]1C(C)(C)C**

| conformer | shape | ΔE (kJ/mol) |
| --- | --- | --- |
| 1 | C1-C2-N4-C5 -176°; C2-N4-C5-C6 -25°; C5-C6-N7-C8 85°; N4-C5-C10-N11 59°; C14-C15-C16-C17 -161°; C5 on C10 equatorial; C16 on C15 equatorial | 0.00 |
| 2 | C1-C2-N4-C5 -177°; C2-N4-C5-C6 -25°; C5-C6-N7-C8 89°; N4-C5-C10-N11 59°; C14-C15-C16-C17 -44°; C5 on C10 equatorial; C16 on C15 equatorial | 0.77 |
| 3 | C1-C2-N4-C5 -177°; C2-N4-C5-C6 145°; C5-C6-N7-C8 -158°; N4-C5-C10-N11 85°; C14-C15-C16-C17 -162°; C5 on C10 equatorial; C16 on C15 equatorial; hydrogen bond N11-H···O3 1.97 Å | 16.62 |
| 4 | C1-C2-N4-C5 176°; C2-N4-C5-C6 21°; C5-C6-N7-C8 -119°; N4-C5-C10-N11 -123°; C14-C15-C16-C17 -163°; C5 on C10 equatorial; C16 on C15 equatorial | 23.74 |
| 5 | C1-C2-N4-C5 180°; C2-N4-C5-C6 -24°; C5-C6-N7-C8 89°; N4-C5-C10-N11 53°; C14-C15-C16-C17 -165° | 24.62 |

**CC(=O)N/C(=C\N(C)C)[C@@H]1NCCC[C@@H]1C(C)(C)C**

| conformer | shape | ΔE (kJ/mol) |
| --- | --- | --- |
| 1 | C1-C2-N4-C5 175°; C2-N4-C5-C6 -155°; C5-C6-N7-C8 92°; N4-C5-C10-N11 -171°; C14-C15-C16-C17 154°; C5 on C10 equatorial; C16 on C15 axial | 0.00 |
| 2 | C1-C2-N4-C5 173°; C2-N4-C5-C6 168°; C5-C6-N7-C8 137°; N4-C5-C10-N11 -79°; C14-C15-C16-C17 73°; C5 on C10 axial; C16 on C15 equatorial | 6.36 |
| 3 | C1-C2-N4-C5 -177°; C2-N4-C5-C6 -177°; C5-C6-N7-C8 115°; N4-C5-C10-N11 -160°; C14-C15-C16-C17 49° | 13.67 |
| 4 | C1-C2-N4-C5 -171°; C2-N4-C5-C6 127°; C5-C6-N7-C8 156°; N4-C5-C10-N11 74°; C14-C15-C16-C17 62°; hydrogen bond N11-H···O3 1.92 Å | 18.41 |
| 5 | C1-C2-N4-C5 -8°; C2-N4-C5-C6 65°; C5-C6-N7-C8 39°; N4-C5-C10-N11 72°; C14-C15-C16-C17 60° | 18.74 |

**CC(=O)N/C(=C\N(C)C)[C@@H]1NCCC[C@H]1C(C)(C)C**

| conformer | shape | ΔE (kJ/mol) |
| --- | --- | --- |
| 1 | C1-C2-N4-C5 176°; C2-N4-C5-C6 172°; C5-C6-N7-C8 136°; N4-C5-C10-N11 69°; C14-C15-C16-C17 -164°; C5 on C10 equatorial; C16 on C15 equatorial; hydrogen bond N11-H···O3 2.03 Å | 0.00 |
| 2 | C1-C2-N4-C5 -174°; C2-N4-C5-C6 154°; C5-C6-N7-C8 146°; N4-C5-C10-N11 -49°; C14-C15-C16-C17 -44°; C5 on C10 axial; C16 on C15 axial; hydrogen bond N11-H···O3 2.20 Å | 12.58 |
| 3 | C1-C2-N4-C5 -174°; C2-N4-C5-C6 155°; C5-C6-N7-C8 -99°; N4-C5-C10-N11 -50°; C14-C15-C16-C17 -46°; C5 on C10 axial; C16 on C15 axial; hydrogen bond N11-H···O3 2.18 Å | 12.75 |
| 4 | C1-C2-N4-C5 -174°; C2-N4-C5-C6 166°; C5-C6-N7-C8 135°; N4-C5-C10-N11 -60°; C14-C15-C16-C17 -52°; hydrogen bond N11-H···O3 2.21 Å | 14.63 |
| 5 | C1-C2-N4-C5 174°; C2-N4-C5-C6 -129°; C5-C6-N7-C8 -154°; N4-C5-C10-N11 172°; C14-C15-C16-C17 -154°; C5 on C10 axial; C16 on C15 axial | 19.73 |

**CC(=O)N/C(=C\OC(F)(F)F)[C@@H](S)Sc1nnno1**

| conformer | shape | ΔE (kJ/mol) |
| --- | --- | --- |
| 1 | C1-C2-N4-C5 -178°; C2-N4-C5-C6 167°; C5-C6-O7-C8 155°; C6-O7-C8-F9 59°; N4-C5-C12-S13 -61° | 0.00 |
| 2 | C1-C2-N4-C5 -180°; C2-N4-C5-C6 151°; C5-C6-O7-C8 174°; C6-O7-C8-F9 -180°; N4-C5-C12-S13 177° | 3.22 |
| 3 | C1-C2-N4-C5 -177°; C2-N4-C5-C6 155°; C5-C6-O7-C8 -178°; C6-O7-C8-F9 180°; N4-C5-C12-S13 173° | 9.34 |
| 4 | C1-C2-N4-C5 175°; C2-N4-C5-C6 -174°; C5-C6-O7-C8 146°; C6-O7-C8-F9 179°; N4-C5-C12-S13 83° | 10.48 |
| 5 | C1-C2-N4-C5 -177°; C2-N4-C5-C6 150°; C5-C6-O7-C8 174°; C6-O7-C8-F9 179°; N4-C5-C12-S13 176° | 17.15 |

**CC(=O)N/C(=C/c1cccc(N(C(N)=O)c2cnccn2)n1)NO**

| conformer | shape | ΔE (kJ/mol) |
| --- | --- | --- |
| 1 | C1-C2-N4-C5 -170°; C2-N4-C5-C6 148°; C5-C6-C7-C8 -175°; C10-C11-N12-C13 47°; C11-N12-C13-N14 174°; hydrogen bond N14-H···N21 1.99 Å; hydrogen bond N23-H···N22 1.94 Å; hydrogen bond O24-H···O3 1.85 Å | 0.00 |
| 2 | C1-C2-N4-C5 175°; C2-N4-C5-C6 -156°; C5-C6-C7-C8 177°; C10-C11-N12-C13 -142°; C11-N12-C13-N14 11°; hydrogen bond N14-H···N22 2.08 Å; hydrogen bond N23-H···N22 1.97 Å; hydrogen bond O24-H···O3 1.85 Å | 5.10 |
| 3 | C1-C2-N4-C5 176°; C2-N4-C5-C6 4°; C5-C6-C7-C8 174°; C10-C11-N12-C13 135°; C11-N12-C13-N14 -7°; hydrogen bond N14-H···N22 2.09 Å; hydrogen bond N23-H···N22 1.94 Å | 9.45 |
| 4 | C1-C2-N4-C5 170°; C2-N4-C5-C6 -150°; C5-C6-C7-C8 168°; C10-C11-N12-C13 51°; C11-N12-C13-N14 8°; hydrogen bond N23-H···N22 1.92 Å; hydrogen bond O24-H···O3 1.87 Å | 10.06 |
| 5 | C1-C2-N4-C5 172°; C2-N4-C5-C6 -157°; C5-C6-C7-C8 -178°; C10-C11-N12-C13 -154°; C11-N12-C13-N14 10°; hydrogen bond N14-H···N22 2.05 Å; hydrogen bond N23-H···N22 2.00 Å; hydrogen bond O24-H···O3 1.84 Å | 11.20 |